Reaction enthalpies from bond strengths, computed (isolated molecules, 298.15 K, bond dissociation enthalpies in kJ/mol, ±2 kJ/mol)

Cc1ccc2ccc(CO)nc2c1 + F -> Cc1ccc2ccc(F)nc2c1 + CO; broken C-C in Cc1ccc2ccc(CO)nc2c1 408.1, F-H in F 570.3; formed C-F in Cc1ccc2ccc(F)nc2c1 527.3, C-H in CO 401.6; ΔH 978.4 - 928.9 = 49.5 kJ/mol

CC=C[SiH3] + F -> FCC=C[SiH3] + [H][H]; broken C-H in CC=C[SiH3] 364.3, F-H in F 570.3; formed C-F in FCC=C[SiH3] 405.2, H-H in [H][H] 435.4; ΔH 934.6 - 840.6 = 94.0 kJ/mol